Computed electron affinities of radicals (isolated molecules, 298.15 K, ±0.5 kcal/mol):

radical	anion	electron affinity (kcal/mol)
O=C(O)[C]1CN=NN1	O=C(O)[C-]1CN=NN1	37.0
O=C(O)C1CN=N[N]1	O=C(O)C1CN=N[N-]1	69.5
[O]C(=O)C1CN=NN1	O=C([O-])C1CN=NN1	95.4